One bond to hydrogen stretched or pressed, calculated positions (Å) and forces (eV/Å, ±0.009). Atoms in the order of the SMILES, hydrogens last

molecule                      bond     relaxed length (Å)  length (Å)  force on H, away from its neighbour (eV/Å)  energy above the relaxed shape (eV)
C=CO[C@@H](/C=C/CN)[C@H]1CO1  C10–H24  1.083               1.408       -4.602                                      1.014
C[C@@H](CC(C)(C)C)N=O         C6–H19   1.091               1.418       -4.435                                      0.980

C=CO[C@@H](/C=C/CN)[C@H]1CO1:

atom x y z Fx Fy Fz
C1 -2.787 -0.445 -0.267 0.036 -0.003 -0.009
C2 -2.061 -0.547 -1.380 -0.046 -0.005 0.016
O3 -0.805 -0.084 -1.608 0.045 0.019 0.008
C4 -0.218 0.725 -0.599 -0.048 -0.050 0.043
C5 0.398 -0.062 0.522 0.012 0.001 -0.025
C6 0.490 -1.388 0.557 -0.004 0.002 -0.020
C7 1.142 -2.184 1.654 -0.012 0.014 0.021
N8 1.739 -1.452 2.757 -0.005 -0.004 0.004
C9 0.836 1.545 -1.297 -0.271 -0.039 -0.019
C10 0.558 2.904 -1.742 -3.508 1.399 1.001
O11 1.307 2.658 -0.543 -0.181 0.250 -0.259
H12 -3.782 -0.858 -0.268 -0.013 -0.002 -0.004
H13 -2.421 0.009 0.640 -0.007 0.004 -0.009
H14 -2.437 -1.042 -2.265 0.006 0.005 0.004
H15 -0.970 1.414 -0.201 0.031 0.010 -0.021
H16 0.815 0.546 1.317 0.003 0.000 0.006
H17 0.063 -1.964 -0.258 0.005 0.005 0.014
H18 0.403 -2.875 2.066 -0.011 -0.007 -0.001
H19 1.913 -2.816 1.209 0.015 -0.010 -0.003
H20 1.045 -0.880 3.220 0.000 -0.010 -0.004
H21 2.454 -0.824 2.418 0.011 0.010 -0.005
H22 1.609 0.971 -1.796 -0.006 -0.014 -0.032
H23 1.133 3.329 -2.554 -0.240 0.191 0.030
H24 -0.726 3.443 -1.536 4.187 -1.763 -0.736

C[C@@H](CC(C)(C)C)N=O:

atom x y z Fx Fy Fz
C1 1.753 1.742 -1.520 -0.044 0.007 -0.004
C2 0.464 1.074 -1.051 0.011 -0.021 -0.025
C3 0.672 0.327 0.260 0.007 0.036 -0.027
C4 -0.376 -0.732 0.633 -0.053 0.356 0.236
C5 -1.787 -0.146 0.634 -0.029 0.040 -0.007
C6 -0.044 -1.235 2.036 -0.272 2.631 2.265
C7 -0.315 -1.909 -0.339 0.073 -0.086 0.095
N8 -0.483 2.205 -0.823 -0.016 0.015 -0.017
O9 -1.293 2.346 -1.706 0.022 -0.008 0.024
H10 1.587 2.308 -2.435 0.000 0.000 0.007
H11 2.505 0.981 -1.712 0.027 -0.017 -0.001
H12 2.129 2.419 -0.754 0.005 -0.002 0.005
H13 0.051 0.448 -1.843 -0.002 0.007 0.001
H14 0.729 1.075 1.057 -0.019 -0.028 -0.004
H15 1.649 -0.162 0.221 0.012 -0.001 0.001
H16 -1.845 0.745 1.262 0.020 -0.045 -0.017
H17 -2.496 -0.880 1.020 0.005 -0.002 0.007
H18 -2.112 0.126 -0.370 0.007 -0.010 -0.006
H19 -0.137 -0.186 2.985 0.304 -3.303 -2.944
H20 -0.735 -2.024 2.336 -0.051 0.207 0.210
H21 0.969 -1.639 2.076 0.021 0.221 0.200
H22 0.678 -2.362 -0.338 -0.004 -0.006 -0.013
H23 -0.550 -1.605 -1.359 -0.005 0.031 0.017
H24 -1.035 -2.675 -0.051 -0.019 -0.022 -0.003